**Computed enthalpies of homolysis of OCc1csc(C2CC2)n1 (isolated molecules, 298.15 K, machine-learned potential, ±0.5 kcal/mol)**

bond	radicals formed	enthalpy of homolysis (kcal/mol)
C-H	OCc1[c]sc(C2CC2)n1 + [H] (hydrogen atom)	118.9
C-C	OCc1cs[c]n1 + [CH]1CC1	115.1
C-H	OCc1csc(C2[CH]C2)n1 + [H] (hydrogen atom)	109.0
O-H	[O]Cc1csc(C2CC2)n1 + [H] (hydrogen atom)	105.5
C-C	[CH2]O + [c]1csc(C2CC2)n1	102.8
C-H	OCc1csc([C]2CC2)n1 + [H] (hydrogen atom)	98.4
C-O	[OH] (hydroxyl radical) + [CH2]c1csc(C2CC2)n1	82.3
C-H	O[CH]c1csc(C2CC2)n1 + [H] (hydrogen atom)	81.7